Tautomeric equilibria, computed (isolated molecules, 298.15 K, machine-learned potential, ±3 kJ/mol)

| tautomer A | tautomer B | ΔH (A to B) (kJ/mol) | ΔG (A to B) (kJ/mol) |
| --- | --- | --- | --- |
| CCc1nncc(C(=O)Nc2cnncn2)c1OC | CCc1nncc(C(=O)N=c2cn[nH]cn2)c1OC | 52 | 51 |
| CCc1nncc(C(=O)Nc2cnncn2)c1OC | CCc1nncc(C(O)=Nc2cnncn2)c1OC | 40 | 42 |
| CCc1nncc(C(=O)Nc2cnncn2)c1OC | CCc1nncc(C(=O)N=c2cnnc[nH]2)c1OC | 39 | 41 |
| CCc1nncc(NC(=O)c2ccncc2)c1Br | C=Cc1nncc(NC(=O)C2C=CNC=C2)c1Br | 122 | 120 |
| CCc1nncc(NC(=O)c2ccncc2)c1Br | CCc1[nH]ncc(=NC(=O)c2ccncc2)c1Br | 39 | 39 |
| CCc1nncc(NC(=O)c2ccncc2)c1Br | C=Cc1nncc(NC(O)=C2C=CNC=C2)c1Br | 173 | 169 |
| CCc1nncc(NC(=O)c2ccncc2)c1Br | C=CC1=C(Br)C(NC(=O)c2ccncc2)=CNN1 | 137 | 136 |